Computed conformers (gas phase, atoms numbered as in the SMILES, hydrogens last, ±0.1 kcal/mol):

**COc1ccc(/C=C\[C@H](O)Br)cc1**

conformer,shape,energy above the lowest (kcal/mol)
1,C1-O2-C3-C4 1°; C5-C6-C7-C8 -38°; C7-C8-C9-O10 -139°; C8-C9-O10-H22 179°,0.00
2,C1-O2-C3-C4 179°; C5-C6-C7-C8 -135°; C7-C8-C9-O10 25°; C8-C9-O10-H22 -42°,1.05
3,C1-O2-C3-C4 179°; C5-C6-C7-C8 -144°; C7-C8-C9-O10 -101°; C8-C9-O10-H22 -48°,1.10
4,C1-O2-C3-C4 0°; C5-C6-C7-C8 44°; C7-C8-C9-O10 -114°; C8-C9-O10-H22 -177°,1.27
5,C1-O2-C3-C4 1°; C5-C6-C7-C8 -135°; C7-C8-C9-O10 25°; C8-C9-O10-H22 -43°,1.37

**COc1ccc(/C=C/[C@H](O)C(C)(C)C)cc1**

conformer,shape,energy above the lowest (kcal/mol)
1,C1-O2-C3-C4 1°; C5-C6-C7-C8 -174°; C7-C8-C9-O10 -120°; C8-C9-O10-H25 49°; C8-C9-C11-C12 61°,0.00
2,C1-O2-C3-C4 180°; C5-C6-C7-C8 -169°; C7-C8-C9-O10 -120°; C8-C9-O10-H25 50°; C8-C9-C11-C12 -179°,0.18
3,C1-O2-C3-C4 -1°; C5-C6-C7-C8 -4°; C7-C8-C9-O10 -120°; C8-C9-O10-H25 48°; C8-C9-C11-C12 60°,0.19
4,C1-O2-C3-C4 180°; C5-C6-C7-C8 1°; C7-C8-C9-O10 17°; C8-C9-O10-H25 54°; C8-C9-C11-C12 66°,0.63
5,C1-O2-C3-C4 -179°; C5-C6-C7-C8 -175°; C7-C8-C9-O10 16°; C8-C9-O10-H25 54°; C8-C9-C11-C12 65°,0.86

**COc1ccc(/C=C\[C@H](O)C(C)(C)C)cc1**

conformer,shape,energy above the lowest (kcal/mol)
1,C1-O2-C3-C4 -1°; C5-C6-C7-C8 33°; C7-C8-C9-O10 -89°; C8-C9-O10-H25 -31°; C8-C9-C11-C12 -56°,0.00
2,C1-O2-C3-C4 180°; C5-C6-C7-C8 35°; C7-C8-C9-O10 -99°; C8-C9-O10-H25 21°; C8-C9-C11-C12 -61°,0.22
3,C1-O2-C3-C4 -180°; C5-C6-C7-C8 45°; C7-C8-C9-O10 -114°; C8-C9-O10-H25 40°; C8-C9-C11-C12 61°,0.38
4,C1-O2-C3-C4 0°; C5-C6-C7-C8 -129°; C7-C8-C9-O10 -127°; C8-C9-O10-H25 47°; C8-C9-C11-C12 179°,0.52